**Isomers of C8H12F3NO (calculated, gas phase, 298.15 K, ±1 kJ/mol)**

isomer	ΔH relative to the lowest isomer listed (kJ/mol)
C=C[C@H](N/C=C\CC)OC(F)(F)F	0
C=C[C@H](N/C=C/CC)OC(F)(F)F	0